Electron affinities of radicals, computed (isolated molecules, 298.15 K, machine-learned potential, ±0.02 eV)

{"radical": "[CH2]C(=O)Oc1ncc(Cl)cn1", "anion": "[CH2-]C(=O)Oc1ncc(Cl)cn1", "electron_affinity_ev": 2.398}